Effects of one substituent (computed, isolated molecules, 298.15 K, ±2 kJ/mol)

**Bond dissociation enthalpy**

{"substituent": "chloro", "molecule": "O=CN(CCl)CCC(=O)O", "product": "O=C[N]CCC(=O)O + [CH2]Cl", "bond_dissociation_enthalpy_kj_per_mol": 397}
{"substituent": "dimethylphosphino", "molecule": "CP(C)CN(C=O)CCC(=O)O", "product": "[CH2]P(C)C + O=C[N]CCC(=O)O", "bond_dissociation_enthalpy_kj_per_mol": 373}
{"substituent": "difluoromethyl", "molecule": "O=CN(CCC(=O)O)CC(F)F", "product": "O=C[N]CCC(=O)O + [CH2]C(F)F", "bond_dissociation_enthalpy_kj_per_mol": 400}
{"substituent": "silyl", "molecule": "O=CN(C[SiH3])CCC(=O)O", "product": "O=C[N]CCC(=O)O + [CH2][SiH3]", "bond_dissociation_enthalpy_kj_per_mol": 372}
{"substituent": "trifluoromethyl", "molecule": "O=CN(CCC(=O)O)CC(F)(F)F", "product": "O=C[N]CCC(=O)O + [CH2]C(F)(F)F", "bond_dissociation_enthalpy_kj_per_mol": 393}
{"substituent": "methoxycarbonyl", "molecule": "COC(=O)CN(C=O)CCC(=O)O", "product": "[CH2]C(=O)OC + O=C[N]CCC(=O)O", "bond_dissociation_enthalpy_kj_per_mol": 379}
{"substituent": "H", "molecule": "CN(C=O)CCC(=O)O", "product": "[CH3] + O=C[N]CCC(=O)O", "bond_dissociation_enthalpy_kj_per_mol": 393}
{"substituent": "4-chlorophenyl", "molecule": "O=CN(CCC(=O)O)Cc1ccc(Cl)cc1", "product": "O=C[N]CCC(=O)O + [CH2]c1ccc(Cl)cc1", "bond_dissociation_enthalpy_kj_per_mol": 347}
{"substituent": "tert-butyl", "molecule": "CC(C)(C)CN(C=O)CCC(=O)O", "product": "[CH2]C(C)(C)C + O=C[N]CCC(=O)O", "bond_dissociation_enthalpy_kj_per_mol": 401}

{"substituent": "fluoro", "molecule": "CC(C)c1ccc(F)o1", "product": "CC(C)c1c[c]c(F)o1 + [H]", "bond_dissociation_enthalpy_kj_per_mol": 509}
{"substituent": "methylsulfonyl", "molecule": "CC(C)c1ccc(S(C)(=O)=O)o1", "product": "CC(C)c1c[c]c(S(C)(=O)=O)o1 + [H]", "bond_dissociation_enthalpy_kj_per_mol": 508}
{"substituent": "hydroxy", "molecule": "CC(C)c1ccc(O)o1", "product": "CC(C)c1c[c]c(O)o1 + [H]", "bond_dissociation_enthalpy_kj_per_mol": 508}
{"substituent": "vinyl", "molecule": "C=Cc1ccc(C(C)C)o1", "product": "C=Cc1[c]cc(C(C)C)o1 + [H]", "bond_dissociation_enthalpy_kj_per_mol": 501}
{"substituent": "tert-butyl", "molecule": "CC(C)c1ccc(C(C)(C)C)o1", "product": "CC(C)c1c[c]c(C(C)(C)C)o1 + [H]", "bond_dissociation_enthalpy_kj_per_mol": 499}
{"substituent": "cyano", "molecule": "CC(C)c1ccc(C#N)o1", "product": "CC(C)c1c[c]c(C#N)o1 + [H]", "bond_dissociation_enthalpy_kj_per_mol": 505}
{"substituent": "ethyl", "molecule": "CCc1ccc(C(C)C)o1", "product": "CCc1[c]cc(C(C)C)o1 + [H]", "bond_dissociation_enthalpy_kj_per_mol": 500}
{"substituent": "aminomethyl", "molecule": "CC(C)c1ccc(CN)o1", "product": "CC(C)c1c[c]c(CN)o1 + [H]", "bond_dissociation_enthalpy_kj_per_mol": 499}
{"substituent": "acetoxy", "molecule": "CC(=O)Oc1ccc(C(C)C)o1", "product": "CC(=O)Oc1[c]cc(C(C)C)o1 + [H]", "bond_dissociation_enthalpy_kj_per_mol": 506}
{"substituent": "mercapto", "molecule": "CC(C)c1ccc(S)o1", "product": "CC(C)c1c[c]c(S)o1 + [H]", "bond_dissociation_enthalpy_kj_per_mol": 502}
{"substituent": "phenyl", "molecule": "CC(C)c1ccc(-c2ccccc2)o1", "product": "CC(C)c1c[c]c(-c2ccccc2)o1 + [H]", "bond_dissociation_enthalpy_kj_per_mol": 499}
{"substituent": "dimethylamino", "molecule": "CC(C)c1ccc(N(C)C)o1", "product": "CC(C)c1c[c]c(N(C)C)o1 + [H]", "bond_dissociation_enthalpy_kj_per_mol": 503}
{"substituent": "bromo", "molecule": "CC(C)c1ccc(Br)o1", "product": "CC(C)c1c[c]c(Br)o1 + [H]", "bond_dissociation_enthalpy_kj_per_mol": 504}
{"substituent": "chloro", "molecule": "CC(C)c1ccc(Cl)o1", "product": "CC(C)c1c[c]c(Cl)o1 + [H]", "bond_dissociation_enthalpy_kj_per_mol": 506}
{"substituent": "ethynyl", "molecule": "C#Cc1ccc(C(C)C)o1", "product": "C#Cc1[c]cc(C(C)C)o1 + [H]", "bond_dissociation_enthalpy_kj_per_mol": 502}
{"substituent": "carboxy", "molecule": "CC(C)c1ccc(C(=O)O)o1", "product": "CC(C)c1c[c]c(C(=O)O)o1 + [H]", "bond_dissociation_enthalpy_kj_per_mol": 504}
{"substituent": "benzyl", "molecule": "CC(C)c1ccc(Cc2ccccc2)o1", "product": "CC(C)c1c[c]c(Cc2ccccc2)o1 + [H]", "bond_dissociation_enthalpy_kj_per_mol": 502}
{"substituent": "methoxycarbonyl", "molecule": "COC(=O)c1ccc(C(C)C)o1", "product": "COC(=O)c1[c]cc(C(C)C)o1 + [H]", "bond_dissociation_enthalpy_kj_per_mol": 504}
{"substituent": "cyclopropyl", "molecule": "CC(C)c1ccc(C2CC2)o1", "product": "CC(C)c1c[c]c(C2CC2)o1 + [H]", "bond_dissociation_enthalpy_kj_per_mol": 500}
{"substituent": "formyl", "molecule": "CC(C)c1ccc(C=O)o1", "product": "CC(C)c1c[c]c(C=O)o1 + [H]", "bond_dissociation_enthalpy_kj_per_mol": 503}

**Hydration of the carbonyl group with O**

{"substituent": "trimethylsilyl", "molecule": "C=CC(O)CC(=O)C[Si](C)(C)C", "product": "C=CC(O)CC(O)(O)C[Si](C)(C)C", "reaction_enthalpy_kj_per_mol": -11}
{"substituent": "H", "molecule": "C=CC(O)CC(C)=O", "product": "C=CC(O)CC(C)(O)O", "reaction_enthalpy_kj_per_mol": -25}
{"substituent": "bromo", "molecule": "C=CC(O)CC(=O)CBr", "product": "C=CC(O)CC(O)(O)CBr", "reaction_enthalpy_kj_per_mol": -34}
{"substituent": "benzyl", "molecule": "C=CC(O)CC(=O)CCc1ccccc1", "product": "C=CC(O)CC(O)(O)CCc1ccccc1", "reaction_enthalpy_kj_per_mol": -26}
{"substituent": "fluoro", "molecule": "C=CC(O)CC(=O)CF", "product": "C=CC(O)CC(O)(O)CF", "reaction_enthalpy_kj_per_mol": -30}
{"substituent": "2-hydroxyethyl", "molecule": "C=CC(O)CC(=O)CCCO", "product": "C=CC(O)CC(O)(O)CCCO", "reaction_enthalpy_kj_per_mol": -18}
{"substituent": "phenoxy", "molecule": "C=CC(O)CC(=O)COc1ccccc1", "product": "C=CC(O)CC(O)(O)COc1ccccc1", "reaction_enthalpy_kj_per_mol": -31}